Geometry and vibrations, calculated (gas phase, Å, at the energy minimum)

**Oc1cnc(OC[C@]23CC[C@H](C[C@H]4CCNCN4)[C@@H]2CN3)o1, C15H24N4O3**

Frequencies (harmonic, cm-1): 9, 17, 31, 54, 66, 81, 111, 136, 169, 170, 189, 199, 245, 249, 276, 292, 324, 333, 367, 370, 394, 411, 422, 460, 470, 494, 524, 553, 564, 622, 646, 654, 688, 709, 734, 752, 780, 806, 810, 812, 822, 828, 841, 848, 889, 909, 914, 922, 949, 953, 967, 974, 983, 1008, 1012, 1018, 1049, 1071, 1082, 1084, 1091, 1102, 1123, 1138, 1146, 1151, 1166, 1177, 1185, 1200, 1209, 1223, 1229, 1249, 1252, 1264, 1265, 1289, 1290, 1296, 1302, 1305, 1308, 1324, 1328, 1347, 1353, 1371, 1382, 1384, 1392, 1409, 1419, 1425, 1446, 1452, 1472, 1483, 1486, 1492, 1507, 1510, 1513, 1517, 1520, 1525, 1657, 1731, 2950, 2969, 3012, 3033, 3037, 3042, 3048, 3050, 3055, 3059, 3080, 3084, 3087, 3094, 3101, 3107, 3115, 3122, 3145, 3293, 3499, 3503, 3522, 3811
Zero-point energy: 1048.8 kJ/mol
Entropy at 298.15 K (vibrations below 60 cm^-1 counted as 60): 601.6 J/(mol K)
Rotational constants (GHz): 0.293, 0.229, 0.150

46
C15H24N4O3
H 1.3152 -3.7582 -0.3487
H 1.2880 3.1999 4.3566
N -0.6469 3.6756 -2.1719
N 1.0464 2.0515 -1.6390
C -1.6427 2.6481 -2.4612
O 1.8614 2.5346 4.7475
O 0.2925 -0.8757 2.2150
H -2.3462 3.0327 -3.1985
H 1.4724 -1.4909 0.6399
H 1.3539 -2.6255 1.9769
H 0.4450 0.1680 -0.1012
H -3.2693 -2.1527 1.3490
H -1.0171 -3.1746 2.6359
C -0.8781 -1.1949 -1.1537
N -1.3621 -3.1732 1.6823
C -0.3430 -2.6946 0.6957
H 1.5832 2.3583 -2.4423
C 1.9754 1.4959 3.9101
H -2.2205 2.3734 -1.5661
C 3.0171 0.8060 3.4204
H -0.2181 2.8909 -0.2386
H -1.9686 -1.0975 1.9847
C 0.7827 -1.9243 1.3622
C -1.4799 -1.9872 -0.0076
C 1.2541 -0.1476 2.7559
C -0.3607 0.2037 -0.8332
H 0.8224 0.2455 -2.6032
H 4.0658 0.9944 3.5476
N 2.5295 -0.2768 2.6682
H -1.5965 -1.1139 -1.9707
C 0.2471 -2.2384 -1.5606
C 0.2929 3.1916 -1.1635
H 0.9875 3.9938 -0.9210
H -1.1716 0.7717 -0.3710
H 1.2146 -1.7357 -1.5973
C -2.2003 -1.9551 1.3596
C 0.2944 -3.4038 -0.4993
H -0.3242 -4.2448 -0.8057
H -1.0995 4.5192 -1.8440
C -0.9284 1.4215 -3.0123
H -0.4760 1.6937 -3.9680
H -1.9910 -2.8196 -0.5008
C 0.1771 0.9408 -2.0613
H -1.6494 0.6249 -3.2047
O 0.8068 0.8893 3.4939
H 0.0649 -2.6402 -2.5559

**Oc1cnc(OC[C@]23CC[C@@H](C[C@H]4CCNCN4)[C@@H]2CN3)o1, C15H24N4O3**

Frequencies (harmonic, cm-1): 14, 24, 29, 51, 57, 75, 104, 143, 157, 190, 202, 204, 219, 255, 262, 269, 297, 336, 361, 368, 373, 415, 428, 464, 478, 494, 516, 541, 603, 620, 642, 645, 665, 692, 732, 746, 760, 769, 787, 795, 812, 833, 864, 889, 904, 920, 928, 943, 950, 960, 970, 979, 996, 1006, 1018, 1032, 1050, 1067, 1087, 1092, 1106, 1114, 1127, 1137, 1146, 1150, 1158, 1168, 1174, 1192, 1205, 1217, 1232, 1240, 1244, 1260, 1269, 1278, 1284, 1291, 1307, 1312, 1328, 1331, 1347, 1349, 1363, 1366, 1378, 1389, 1393, 1408, 1415, 1427, 1447, 1465, 1470, 1476, 1478, 1490, 1497, 1503, 1507, 1514, 1516, 1530, 1651, 1713, 2934, 2953, 2990, 2998, 3000, 3026, 3029, 3050, 3051, 3053, 3068, 3079, 3085, 3086, 3095, 3096, 3124, 3130, 3148, 3282, 3480, 3507, 3524, 3859
Zero-point energy: 1047.2 kJ/mol
Entropy at 298.15 K (vibrations below 60 cm^-1 counted as 60): 605.8 J/(mol K)
Rotational constants (GHz): 0.716, 0.110, 0.101

46
C15H24N4O3
H -0.1745 2.9236 -0.4558
H 2.7301 -2.0313 1.5981
H 1.3836 4.5259 -1.4636
C 1.5911 1.7996 -0.8945
O -0.5651 -4.1663 3.8800
H -1.5933 -0.8877 -0.0562
H -0.7193 -3.0587 0.3548
C 1.2698 0.6821 0.0842
C 2.3261 -1.5950 0.6854
C 0.5720 -0.5440 -0.4627
H 3.4025 0.1766 -0.0635
H -2.2235 2.8660 -1.7449
C 0.3863 2.6099 -1.3454
H -0.8367 -1.0138 1.8940
H 1.1741 -0.8688 -1.3193
H -2.2843 1.8947 -3.2289
C -0.4249 4.5967 -2.6368
N -0.1104 -2.4850 -0.2184
C -1.7806 -4.7845 3.8772
H 2.3109 2.4837 -0.4355
H -0.0190 1.4047 -2.9255
H 0.7198 1.1121 0.9262
H -3.6139 -4.3796 2.7475
H 2.7690 -2.1004 -0.1706
C -2.5938 -4.1643 3.0043
H 2.0872 1.3759 -1.7763
H -1.1370 -1.2728 -1.7352
C -0.7212 -3.1751 2.9727
H -0.1341 5.4443 -3.2559
C 0.2148 -1.2854 1.9442
O -1.8466 -5.8222 4.7224
H -0.9990 4.9869 -1.7811
N -0.5276 1.7710 -2.1264
N -1.8757 -3.1056 2.4113
H 0.7745 -0.5003 2.4467
C -0.7869 -1.2266 -0.7083
H 2.8595 0.3561 1.5900
C 2.5762 -0.0387 0.6144
C -1.6483 2.5380 -2.6234
H 1.4341 3.5767 -2.9544
N -1.2131 3.6676 -3.4393
H -2.7027 -6.2431 4.6193
H -2.0175 4.1380 -3.8337
C 0.8016 3.8663 -2.1110
O 0.3580 -2.4335 2.8164
C 0.8079 -1.6136 0.5779

**Oc1cnc(OC[C@]23CC[C@@H](C[C@@H]4CCNCN4)[C@H]2CN3)o1, C15H24N4O3**

Frequencies (harmonic, cm-1): 9, 17, 32, 41, 61, 77, 100, 129, 151, 158, 162, 182, 211, 232, 244, 252, 269, 341, 357, 358, 372, 379, 425, 461, 472, 484, 547, 570, 574, 613, 622, 634, 662, 723, 737, 746, 756, 799, 807, 809, 827, 828, 844, 879, 902, 913, 938, 954, 963, 964, 980, 990, 999, 1010, 1011, 1019, 1041, 1061, 1074, 1080, 1095, 1100, 1114, 1133, 1144, 1153, 1161, 1170, 1188, 1198, 1206, 1219, 1221, 1238, 1254, 1272, 1275, 1289, 1290, 1299, 1308, 1316, 1321, 1333, 1342, 1354, 1356, 1366, 1375, 1385, 1386, 1393, 1403, 1409, 1411, 1449, 1470, 1474, 1484, 1486, 1488, 1499, 1502, 1507, 1508, 1526, 1658, 1732, 2989, 2996, 3003, 3009, 3024, 3025, 3036, 3038, 3042, 3045, 3048, 3066, 3078, 3091, 3092, 3096, 3112, 3114, 3137, 3293, 3475, 3503, 3528, 3815
Zero-point energy: 1045.3 kJ/mol
Entropy at 298.15 K (vibrations below 60 cm^-1 counted as 60): 615.2 J/(mol K)
Rotational constants (GHz): 0.924, 0.084, 0.082

46
C15H24N4O3
H 4.5083 4.9603 -0.2949
H -2.8419 1.7632 0.7198
C 2.7355 3.7343 -0.0268
N -2.7868 -0.1086 -0.3382
H 1.1292 -0.3177 -1.7414
H 2.5469 4.0287 1.0085
O -2.5199 -3.0252 0.4748
C 4.0830 2.0558 -1.8783
C 0.1802 -0.0943 -1.2631
O -4.4123 -7.0642 1.2483
C -1.9886 -1.8967 1.1933
H -0.9803 0.5740 1.8225
H 4.8186 3.3586 0.3529
C 0.3536 0.6394 0.0720
H 2.8681 1.6559 0.4594
H -2.9281 -0.2180 -1.3339
H 4.1395 4.0163 -2.4005
H 0.5916 2.5762 0.9622
C -2.1938 1.1928 0.0558
H -2.7492 -1.5227 1.8765
H 2.1015 2.2854 -2.2708
C 4.2127 3.9144 -0.3685
H -1.1192 -2.2243 1.7677
C -1.6126 -0.8542 0.1798
C -2.9723 -3.9873 1.2553
N 4.5575 3.4181 -1.6973
H -0.3928 0.5322 -1.9539
C -3.9120 -5.8725 1.6020
H 4.2838 1.7475 -2.9024
O -3.4964 -5.0368 0.5864
H 0.2598 2.6337 -0.7559
H 0.0430 -2.0839 -0.4371
C -3.6175 -5.3010 2.7798
H -1.9002 1.8322 -0.7787
H -5.1205 -6.9368 0.6112
C 0.8236 2.0889 0.0101
H -3.7964 -5.6737 3.7701
N 2.6771 1.8069 -1.5844
H 4.6679 1.4182 -1.2117
H -1.1301 -1.8174 -1.7187
C 2.3107 2.2819 -0.2490
N -2.9920 -4.0649 2.5386
H 1.0782 0.0731 0.6692
C -1.0127 0.4685 0.7386
H 2.1283 4.3826 -0.6683
C -0.6229 -1.3391 -0.8808

**CCO[C@]1(CCO)C[C@H]2[C@H](CO1)C[C@@H]1CCN[C@@]12S, C14H25NO3S**

Frequencies (harmonic, cm-1): 33, 42, 54, 64, 72, 78, 111, 151, 171, 189, 216, 224, 244, 256, 263, 279, 288, 300, 336, 342, 378, 384, 390, 425, 453, 471, 492, 527, 539, 588, 606, 637, 660, 698, 764, 778, 810, 818, 837, 862, 890, 898, 915, 933, 951, 962, 973, 996, 1020, 1033, 1044, 1068, 1077, 1082, 1087, 1092, 1104, 1110, 1126, 1134, 1147, 1159, 1166, 1185, 1192, 1199, 1218, 1224, 1235, 1241, 1258, 1276, 1299, 1309, 1316, 1323, 1331, 1334, 1339, 1346, 1351, 1358, 1366, 1389, 1395, 1400, 1409, 1421, 1425, 1427, 1445, 1480, 1485, 1492, 1492, 1502, 1502, 1515, 1517, 1526, 1527, 2693, 2960, 2989, 3017, 3024, 3035, 3042, 3045, 3048, 3051, 3056, 3059, 3073, 3096, 3097, 3099, 3100, 3102, 3103, 3117, 3120, 3128, 3142, 3551, 3847
Zero-point energy: 1013.5 kJ/mol
Entropy at 298.15 K (vibrations below 60 cm^-1 counted as 60): 595.3 J/(mol K)
Rotational constants (GHz): 0.556, 0.214, 0.188

44
C14H25NO3S
C -0.9451 -0.3242 1.3964
C 0.7569 -1.6828 0.3443
H 0.2733 3.3266 -1.7466
C 1.5856 0.4892 -2.6795
H -0.1226 -1.3233 -1.5575
H -0.8668 -0.9652 4.0885
H 1.5699 -1.2962 0.9723
H -4.0689 -0.7165 1.1648
C 2.6829 1.5265 -2.9420
H 2.2147 -1.5904 -2.3371
O -0.4839 -1.6285 1.0413
H -0.5929 1.1865 2.8432
H -1.2620 1.6012 0.5032
C -1.0148 0.5939 0.1642
N 1.0040 2.6307 -1.7977
H -4.1379 -3.1920 1.4294
H 0.8874 0.5679 2.1283
H -1.8312 0.2455 -0.4711
H 1.4033 3.0089 -3.8694
C 1.9315 -0.7043 -1.7706
H 3.4105 1.5158 -2.1299
H 1.0907 0.9583 0.0231
H 0.6156 -1.5708 3.3610
C 0.6682 -0.8883 -0.9369
C 0.2918 0.5478 -0.6031
C -3.3819 -2.6040 1.9505
S -1.1464 1.2483 -2.8432
H 0.4504 0.6478 5.0729
C -3.1465 -1.2944 1.2314
O 0.9257 -0.0902 4.6880
H 0.9404 -2.7411 0.1661
H -3.7285 -2.4198 2.9661
C -0.0913 0.2756 2.5090
O -2.2139 -0.4964 1.9622
H -2.4573 -3.1746 1.9948
H 2.7665 -0.4438 -1.1137
H -0.6357 1.6035 -4.0286
H 1.1900 0.1194 -3.6244
H 3.2081 1.3594 -3.8806
H -2.7848 -1.4796 0.2212
H 2.5594 3.7066 -2.7227
C 0.1010 -0.6688 3.6829
C 1.9224 2.8454 -2.9144
C 0.4623 1.2902 -1.9363

**CCO[C@]1(CCO)C[C@H]2[C@@H](CO1)C[C@@H]1CCN[C@]12S, C14H25NO3S**

Frequencies (harmonic, cm-1): 41, 45, 65, 77, 91, 106, 147, 158, 162, 192, 207, 217, 241, 249, 265, 282, 302, 318, 345, 354, 371, 410, 428, 471, 488, 503, 522, 534, 585, 613, 632, 642, 685, 720, 761, 799, 806, 831, 839, 868, 874, 890, 893, 917, 922, 934, 967, 1004, 1011, 1012, 1025, 1031, 1042, 1057, 1086, 1101, 1120, 1122, 1136, 1142, 1159, 1166, 1182, 1190, 1194, 1211, 1227, 1233, 1242, 1255, 1257, 1276, 1280, 1297, 1310, 1311, 1321, 1326, 1341, 1351, 1363, 1367, 1384, 1392, 1401, 1404, 1407, 1420, 1430, 1436, 1470, 1476, 1489, 1493, 1501, 1504, 1509, 1520, 1531, 1535, 1539, 2694, 3007, 3009, 3024, 3028, 3043, 3047, 3048, 3051, 3057, 3074, 3074, 3075, 3078, 3083, 3096, 3104, 3105, 3109, 3123, 3127, 3128, 3133, 3554, 3746
Zero-point energy: 1016.7 kJ/mol
Entropy at 298.15 K (vibrations below 60 cm^-1 counted as 60): 581.9 J/(mol K)
Rotational constants (GHz): 0.554, 0.235, 0.204

44
C14H25NO3S
C 0.8115 2.1293 0.4707
H -3.0022 -2.1910 0.2239
O -2.6089 -0.7267 2.4265
H 3.0936 -0.2667 1.0413
H 0.7026 -0.1183 2.5497
C -0.6643 -3.7513 -2.7796
H -4.2395 -0.3531 1.2837
C 2.1585 1.4980 0.1500
H 1.2549 -2.2025 1.5369
H 2.0858 3.4167 -2.1230
H -2.4556 -3.1496 -1.7579
C -1.3746 -3.1324 -1.6001
O -0.9176 -1.7880 -1.4902
H -1.7796 -1.1726 2.2197
H -1.1516 -3.6744 -0.6794
H -0.8725 1.1699 1.4620
S 0.8744 3.2205 1.9806
C 0.7982 -1.4484 0.8989
C 2.3779 0.5195 1.2852
C -0.0686 0.9107 0.7765
H 2.0247 4.5855 -0.8046
H 1.9717 0.9106 -0.7564
C -3.1549 -0.2982 1.1919
C 0.9452 -0.0561 1.4877
H 3.3551 3.2345 0.6072
C -2.7165 -1.1587 0.0179
H -2.9016 0.7512 1.0070
H 1.2575 -1.5144 -0.0920
H -3.2424 -0.8333 -0.8815
H 0.6495 2.2886 2.9147
C -0.6607 0.2958 -0.4913
C -1.2223 -1.1173 -0.2874
H 3.8485 2.4303 -0.8890
O -0.5850 -1.7770 0.8056
N 0.6111 2.9737 -0.6748
C 1.9474 3.5250 -1.0479
H 2.7300 1.0281 2.1819
C 2.9966 2.6909 -0.2651
H -0.8760 -3.1892 -3.6872
H 0.0967 0.2278 -1.2699
H -0.9975 -4.7784 -2.9221
H 0.4122 -3.7532 -2.6193
H -0.0673 3.7041 -0.5127
H -1.4444 0.9402 -0.8878

**CCO[C@]1(CCO)C[C@@H]2[C@H](CO1)C[C@H]1CCN[C@]12S, C14H25NO3S**

Frequencies (harmonic, cm-1): 12, 30, 43, 61, 103, 109, 130, 144, 153, 181, 197, 214, 232, 251, 267, 283, 292, 312, 340, 357, 373, 408, 423, 460, 467, 497, 517, 557, 604, 621, 641, 654, 679, 709, 765, 803, 815, 827, 849, 867, 869, 879, 900, 930, 944, 960, 972, 997, 1008, 1012, 1035, 1051, 1064, 1078, 1094, 1102, 1109, 1113, 1122, 1135, 1151, 1165, 1175, 1186, 1189, 1198, 1217, 1226, 1235, 1257, 1264, 1267, 1283, 1300, 1306, 1311, 1318, 1333, 1340, 1351, 1359, 1369, 1378, 1379, 1392, 1400, 1401, 1422, 1429, 1434, 1456, 1474, 1482, 1492, 1496, 1503, 1507, 1523, 1526, 1536, 1541, 2704, 3002, 3008, 3012, 3031, 3041, 3046, 3053, 3059, 3060, 3062, 3069, 3076, 3081, 3085, 3094, 3094, 3100, 3109, 3113, 3118, 3126, 3132, 3538, 3774
Zero-point energy: 1015.5 kJ/mol
Entropy at 298.15 K (vibrations below 60 cm^-1 counted as 60): 586.6 J/(mol K)
Rotational constants (GHz): 0.510, 0.257, 0.211

44
C14H25NO3S
C -2.2544 -0.5983 2.0678
H -1.2675 0.7294 -0.2006
H 0.1421 -1.8611 -0.8988
H -2.4028 1.5698 1.9584
H 2.3038 2.1479 0.2056
C -0.0016 0.0341 1.3872
O 1.0240 1.2832 -1.1631
H 1.4322 3.6023 -2.3424
C -0.8366 -0.4308 2.5979
H -3.3584 -0.7660 -0.9871
H -0.4672 -1.3958 2.9520
H 1.5577 -0.4619 -3.1356
H -3.3866 1.4244 -0.1137
C 1.3082 -0.7194 1.2858
S -1.7551 -2.8339 0.4413
H -2.8271 -1.3320 2.6330
H -4.8258 0.6936 0.5920
C -3.0632 0.7033 1.9152
H 2.3886 4.3001 -1.0277
C -0.0321 -0.7911 -1.0143
H 3.1106 -2.2830 -3.0917
H -2.8940 -3.2099 1.0342
H 2.9935 1.9088 -1.3955
C 2.0814 2.1851 -0.8624
H 3.0237 0.1247 -2.3604
H 3.5272 -1.5788 -0.4296
O 2.0656 -0.3594 0.1255
H -0.7837 0.2675 3.4326
H 0.7069 3.8315 -0.7489
H 1.1098 -1.7963 1.2699
C -2.0919 -1.0544 0.6130
C 2.1766 -0.5506 -2.2411
C 1.6237 3.5642 -1.2719
H -0.5310 -0.6453 -1.9721
N -3.3738 -0.7143 0.0229
C 1.3233 -0.0970 -1.0585
H 1.9344 -2.6663 -1.8426
C 2.7278 -1.9648 -2.1235
H 1.9550 -0.5062 2.1361
C -0.8670 -0.2278 0.1329
H -3.7897 0.8097 2.7173
H 0.2220 1.0994 1.4504
O 3.8130 -2.0494 -1.2199
C -3.7418 0.6147 0.5303